Calculated molecules in contact (gas phase, best geometry found, against the relaxed molecules far apart, ±0.4 kJ/mol)

{"pair": "Oc1ccccc1 (phenol) with C1CCCC1 (cyclopentane)", "energy_gained_on_contact_kj_per_mol": 14.3, "closest_contact": "H···H 2.76 Å"}
{"pair": "CS (methanethiol) with Clc1ccccc1 (chlorobenzene)", "energy_gained_on_contact_kj_per_mol": 15.6, "closest_contact": "H···C 2.79 Å"}
{"pair": "CS[C@@H](C)C=O with C1CO1 (ethylene oxide)", "energy_gained_on_contact_kj_per_mol": 25.0, "closest_contact": "O···H 2.48 Å"}
{"pair": "C[C@@H](CCl)N=O with O=c1cccc[nH]1 (2-pyridone)", "energy_gained_on_contact_kj_per_mol": 31.5, "closest_contact": "H···O 2.26 Å"}
{"pair": "C#CC[C@@H](C)Cl with CC (ethane)", "energy_gained_on_contact_kj_per_mol": 9.8, "closest_contact": "H···H 2.42 Å"}
{"pair": "Cl/C=C/CCl with CSC (dimethyl sulfide)", "energy_gained_on_contact_kj_per_mol": 22.5, "closest_contact": "H···H 2.74 Å"}
{"pair": "C=CCCl with COC=O (methyl formate)", "energy_gained_on_contact_kj_per_mol": 21.1, "closest_contact": "H···O 2.38 Å"}
{"pair": "OC[C@@H](O)CCl with Cc1ccccc1 (toluene)", "energy_gained_on_contact_kj_per_mol": 22.7, "closest_contact": "H···C 2.46 Å"}
{"pair": "NCOC(=O)O with c1ccccc1 (benzene)", "energy_gained_on_contact_kj_per_mol": 20.7, "closest_contact": "H···C 2.38 Å"}
{"pair": "O=C[O-] (formate) with Oc1ccccc1 (phenol)", "energy_gained_on_contact_kj_per_mol": 118.5, "closest_contact": "O···H 1.56 Å"}
{"pair": "c1ccoc1 (furan) with ClCl (chlorine)", "energy_gained_on_contact_kj_per_mol": 12.8, "closest_contact": "C···Cl 3.07 Å"}
{"pair": "C#C[C@@H](Br)CC with COC (dimethyl ether)", "energy_gained_on_contact_kj_per_mol": 19.4, "closest_contact": "H···O 2.24 Å"}